# Isomers of C10H16F3NO3 (calculated, gas phase, 298.15 K, machine-learned potential, ±0.3 kcal/mol)

| isomer | relative enthalpy (kcal/mol) |
| --- | --- |
| COC(=O)CN(C)[C@@H]1CCC[C@H]1OC(F)(F)F | 0.0 |
| COC(=O)CN(C)[C@@H]1CCC[C@@H]1OC(F)(F)F | 1.4 |